**Calculated conformers (gas phase, atoms numbered as in the SMILES, hydrogens last, from a machine-learned potential, ±0.4 kJ/mol)**

COC(=O)c1c(C)nn(C(C)C)c1NN

{"conformer": "1", "shape": "C1-O2-C3-O4 -1°; O2-C3-C5-C6 0°; N8-N9-C10-C11 -53°; N9-C13-N14-N15 59°; C13-N14-N15-H30 -156°; hydrogen bond N14-H···O4 2.08 Å", "relative_energy_kj_per_mol": 0.0}
{"conformer": "2", "shape": "C1-O2-C3-O4 0°; O2-C3-C5-C6 -4°; N8-N9-C10-C11 -53°; N9-C13-N14-N15 68°; C13-N14-N15-H30 30°; hydrogen bond N14-H···O4 2.16 Å", "relative_energy_kj_per_mol": 7.9}
{"conformer": "3", "shape": "C1-O2-C3-O4 0°; O2-C3-C5-C6 179°; N8-N9-C10-C11 70°; N9-C13-N14-N15 63°; C13-N14-N15-H30 85°", "relative_energy_kj_per_mol": 8.3}
{"conformer": "4", "shape": "C1-O2-C3-O4 -1°; O2-C3-C5-C6 177°; N8-N9-C10-C11 69°; N9-C13-N14-N15 75°; C13-N14-N15-H30 30°", "relative_energy_kj_per_mol": 11.8}
{"conformer": "5", "shape": "C1-O2-C3-O4 1°; O2-C3-C5-C6 9°; N8-N9-C10-C11 116°; N9-C13-N14-N15 -133°; C13-N14-N15-H30 37°; hydrogen bond N15-H···O4 2.03 Å", "relative_energy_kj_per_mol": 21.3}

COC(=O)c1c(C)nnn1/C=N/O[Si](C)(C)C

{"conformer": "1", "shape": "C1-O2-C3-O4 0°; O2-C3-C5-C6 -1°; N9-N10-C11-N12 0°; C11-N12-O13-Si14 -179°; N12-O13-Si14-C15 59°", "relative_energy_kj_per_mol": 0.0}
{"conformer": "2", "shape": "C1-O2-C3-O4 0°; O2-C3-C5-C6 -3°; N9-N10-C11-N12 29°; C11-N12-O13-Si14 -179°; N12-O13-Si14-C15 -180°", "relative_energy_kj_per_mol": 0.1}
{"conformer": "3", "shape": "C1-O2-C3-O4 -2°; O2-C3-C5-C6 141°; N9-N10-C11-N12 144°; C11-N12-O13-Si14 174°; N12-O13-Si14-C15 -63°", "relative_energy_kj_per_mol": 2.1}
{"conformer": "4", "shape": "C1-O2-C3-O4 1°; O2-C3-C5-C6 179°; N9-N10-C11-N12 -36°; C11-N12-O13-Si14 -176°; N12-O13-Si14-C15 61°", "relative_energy_kj_per_mol": 5.0}

COC(=O)c1c(/C=N\[C@@H]2CC[C@](Cl)(SC)CN2)cccc1NO

{"conformer": "1", "shape": "C1-O2-C3-O4 -9°; O2-C3-C5-C6 -29°; C5-C6-C7-N8 -81°; C7-N8-C9-C10 -147°; C11-C12-S14-C15 53°; N8 on C9 equatorial; Cl13 on C12 equatorial; S14 on C12 axial; hydrogen bond N22-H···O4 1.96 Å", "relative_energy_kj_per_mol": 0.0}
{"conformer": "2", "shape": "C1-O2-C3-O4 -9°; O2-C3-C5-C6 -27°; C5-C6-C7-N8 -66°; C7-N8-C9-C10 -127°; C11-C12-S14-C15 178°; N8 on C9 equatorial; Cl13 on C12 equatorial; S14 on C12 axial; hydrogen bond N22-H···O4 1.95 Å", "relative_energy_kj_per_mol": 2.5}
{"conformer": "3", "shape": "C1-O2-C3-O4 2°; O2-C3-C5-C6 17°; C5-C6-C7-N8 113°; C7-N8-C9-C10 -125°; C11-C12-S14-C15 -180°; N8 on C9 axial; Cl13 on C12 axial; S14 on C12 equatorial; hydrogen bond N22-H···O4 1.92 Å", "relative_energy_kj_per_mol": 4.5}
{"conformer": "4", "shape": "C1-O2-C3-O4 2°; O2-C3-C5-C6 3°; C5-C6-C7-N8 103°; C7-N8-C9-C10 -100°; C11-C12-S14-C15 57°; N8 on C9 axial; Cl13 on C12 axial; S14 on C12 equatorial; hydrogen bond N22-H···O4 1.89 Å", "relative_energy_kj_per_mol": 8.2}
{"conformer": "5", "shape": "C1-O2-C3-O4 3°; O2-C3-C5-C6 19°; C5-C6-C7-N8 52°; C7-N8-C9-C10 144°; C11-C12-S14-C15 58°; N8 on C9 axial; Cl13 on C12 axial; S14 on C12 equatorial; hydrogen bond N22-H···O4 1.90 Å", "relative_energy_kj_per_mol": 21.3}

COC(=O)c1c(C=O)c(C(=O)c2ncco2)cc2cccc(C)c12

{"conformer": "1", "shape": "C1-O2-C3-O4 -2°; O2-C3-C5-C6 88°; C5-C6-C7-O8 163°; C6-C9-C10-O11 130°; C9-C10-C12-N13 -9°", "relative_energy_kj_per_mol": 0.0}
{"conformer": "2", "shape": "C1-O2-C3-O4 -7°; O2-C3-C5-C6 -95°; C5-C6-C7-O8 27°; C6-C9-C10-O11 27°; C9-C10-C12-N13 14°", "relative_energy_kj_per_mol": 2.4}
{"conformer": "3", "shape": "C1-O2-C3-O4 9°; O2-C3-C5-C6 79°; C5-C6-C7-O8 30°; C6-C9-C10-O11 26°; C9-C10-C12-N13 14°", "relative_energy_kj_per_mol": 2.5}
{"conformer": "4", "shape": "C1-O2-C3-O4 -1°; O2-C3-C5-C6 86°; C5-C6-C7-O8 169°; C6-C9-C10-O11 127°; C9-C10-C12-N13 176°", "relative_energy_kj_per_mol": 10.4}

COC(=O)c1c(C/C=N\O)cnnc1OCSC

{"conformer": "1", "shape": "C1-O2-C3-O4 -3°; O2-C3-C5-C6 128°; C5-C6-C7-C8 91°; C6-C7-C8-N9 94°; C8-N9-O10-H25 178°", "relative_energy_kj_per_mol": 0.0}
{"conformer": "2", "shape": "C1-O2-C3-O4 1°; O2-C3-C5-C6 -129°; C5-C6-C7-C8 53°; C6-C7-C8-N9 64°; C8-N9-O10-H25 -178°", "relative_energy_kj_per_mol": 0.2}
{"conformer": "3", "shape": "C1-O2-C3-O4 -4°; O2-C3-C5-C6 131°; C5-C6-C7-C8 90°; C6-C7-C8-N9 94°; C8-N9-O10-H25 178°", "relative_energy_kj_per_mol": 0.6}
{"conformer": "4", "shape": "C1-O2-C3-O4 -2°; O2-C3-C5-C6 129°; C5-C6-C7-C8 -58°; C6-C7-C8-N9 -68°; C8-N9-O10-H25 180°", "relative_energy_kj_per_mol": 4.8}

COC(=O)c1c(COC(N)=O)nc(Cl)nc1S(C)(=O)=O

{"conformer": "1", "shape": "C1-O2-C3-O4 8°; O2-C3-C5-C6 -120°; C5-C6-C7-O8 40°; C6-C7-O8-C9 67°; C7-O8-C9-N10 176°", "relative_energy_kj_per_mol": 0.0}
{"conformer": "2", "shape": "C1-O2-C3-O4 11°; O2-C3-C5-C6 -131°; C5-C6-C7-O8 168°; C6-C7-O8-C9 80°; C7-O8-C9-N10 -175°", "relative_energy_kj_per_mol": 0.8}
{"conformer": "3", "shape": "C1-O2-C3-O4 -2°; O2-C3-C5-C6 70°; C5-C6-C7-O8 34°; C6-C7-O8-C9 72°; C7-O8-C9-N10 -174°", "relative_energy_kj_per_mol": 0.9}
{"conformer": "4", "shape": "C1-O2-C3-O4 -3°; O2-C3-C5-C6 71°; C5-C6-C7-O8 35°; C6-C7-O8-C9 69°; C7-O8-C9-N10 180°", "relative_energy_kj_per_mol": 1.3}
{"conformer": "5", "shape": "C1-O2-C3-O4 -5°; O2-C3-C5-C6 67°; C5-C6-C7-O8 42°; C6-C7-O8-C9 -143°; C7-O8-C9-N10 176°", "relative_energy_kj_per_mol": 2.4}